# Electron affinities of radicals (computed, isolated molecules, 298.15 K, ±0.02 eV)

radical: anion | electron affinity (eV)
- CN(C)[C]1C(=O)OCC1S: CN(C)[C-]1C(=O)OCC1S | 1.607
- CN(C)C1C(=O)OCC1[S]: CN(C)C1C(=O)OCC1[S-] | 2.756
- [C]#Cc1nc2ccc(C=C)cc2[nH]1: [C-]#Cc1nc2ccc(C=C)cc2[nH]1 | 3.633
- C#CC1=Nc2ccc(C=C)cc2[N]1: C#Cc1nc2ccc(C=C)cc2[n-]1 | 3.350